Calculated effects of one substituent (gas phase, 298.15 K, ±0.6 kcal/mol):

Bond dissociation enthalpy:

substituent,molecule,product,bond dissociation enthalpy (kcal/mol)
tert-butyl,CC(C)(C)CC(=O)Nc1cccc(C(=O)O)c1,CC(C)(C)C[C]=O + [NH]c1cccc(C(=O)O)c1,84.1
ethynyl,C#CCC(=O)Nc1cccc(C(=O)O)c1,C#CC[C]=O + [NH]c1cccc(C(=O)O)c1,87.7
vinyl,C=CCC(=O)Nc1cccc(C(=O)O)c1,C=CC[C]=O + [NH]c1cccc(C(=O)O)c1,85.5
methoxy,COCC(=O)Nc1cccc(C(=O)O)c1,COC[C]=O + [NH]c1cccc(C(=O)O)c1,87.5
acetoxy,CC(=O)OCC(=O)Nc1cccc(C(=O)O)c1,CC(=O)OC[C]=O + [NH]c1cccc(C(=O)O)c1,86.1
mercapto,O=C(CS)Nc1cccc(C(=O)O)c1,O=[C]CS + [NH]c1cccc(C(=O)O)c1,86.0
trifluoromethyl,O=C(CC(F)(F)F)Nc1cccc(C(=O)O)c1,O=[C]CC(F)(F)F + [NH]c1cccc(C(=O)O)c1,85.5
bromo,O=C(CBr)Nc1cccc(C(=O)O)c1,O=[C]CBr + [NH]c1cccc(C(=O)O)c1,85.2
methylthio,CSCC(=O)Nc1cccc(C(=O)O)c1,CSC[C]=O + [NH]c1cccc(C(=O)O)c1,86.7
methoxycarbonyl,COC(=O)CC(=O)Nc1cccc(C(=O)O)c1,COC(=O)C[C]=O + [NH]c1cccc(C(=O)O)c1,88.0
chloro,O=C(CCl)Nc1cccc(C(=O)O)c1,O=[C]CCl + [NH]c1cccc(C(=O)O)c1,86.3
acetamido,CC(=O)NCC(=O)Nc1cccc(C(=O)O)c1,CC(=O)NC[C]=O + [NH]c1cccc(C(=O)O)c1,88.5

substituent,molecule,product,bond dissociation enthalpy (kcal/mol)
4-(trifluoromethyl)phenyl,O=C(NCF)Nc1ccc(C(F)(F)F)cc1,O=[C]NCF + [NH]c1ccc(C(F)(F)F)cc1,83.6
benzyl,O=C(NCF)NCc1ccccc1,O=[C]NCF + [NH]Cc1ccccc1,96.3
carboxymethyl,O=C(O)CNC(=O)NCF,[NH]CC(=O)O + O=[C]NCF,96.1
propargyl,C#CCNC(=O)NCF,C#CC[NH] + O=[C]NCF,95.6
allyl,C=CCNC(=O)NCF,C=CC[NH] + O=[C]NCF,96.2
fluoromethyl,O=C(NCF)NCF,O=[C]NCF + [NH]CF,95.3
H,NC(=O)NCF,[NH2] + O=[C]NCF,98.4
ethyl,CCNC(=O)NCF,CC[NH] + O=[C]NCF,95.8
hydroxymethyl,O=C(NCO)NCF,O=[C]NCF + [NH]CO,97.8

Oxime formation with NO:

substituent,molecule,product,reaction enthalpy (kcal/mol)
aminomethyl,CSc1cccc(C(=O)CCN)c1,CSc1cccc(C(CCN)=NO)c1 + O,-9.0
hydroxymethyl,CSc1cccc(C(=O)CCO)c1,CSc1cccc(C(CCO)=NO)c1 + O,-7.0
dimethylamino,CSc1cccc(C(=O)CN(C)C)c1,CSc1cccc(C(CN(C)C)=NO)c1 + O,-9.2
carbamoyl,CSc1cccc(C(=O)CC(N)=O)c1,CSc1cccc(C(CC(N)=O)=NO)c1 + O,-11.8
ethynyl,C#CCC(=O)c1cccc(SC)c1,C#CCC(=NO)c1cccc(SC)c1 + O,-9.9
isopropyl,CSc1cccc(C(=O)CC(C)C)c1,CSc1cccc(C(CC(C)C)=NO)c1 + O,-8.0
methoxycarbonyl,COC(=O)CC(=O)c1cccc(SC)c1,COC(=O)CC(=NO)c1cccc(SC)c1 + O,-10.5
methoxy,COCC(=O)c1cccc(SC)c1,COCC(=NO)c1cccc(SC)c1 + O,-10.3
carboxy,CSc1cccc(C(=O)CC(=O)O)c1,CSc1cccc(C(CC(=O)O)=NO)c1 + O,-10.9
tert-butyl,CSc1cccc(C(=O)CC(C)(C)C)c1,CSc1cccc(C(CC(C)(C)C)=NO)c1 + O,-10.4
chloro,CSc1cccc(C(=O)CCl)c1,CSc1cccc(C(CCl)=NO)c1 + O,-10.8
fluoro,CSc1cccc(C(=O)CF)c1,CSc1cccc(C(CF)=NO)c1 + O,-9.5